# Bond lengths and angles, calculated (isolated molecules, atoms numbered as in the SMILES, hydrogens last)

## C#CCCC(=O)C=C

bond,length (Å)
C1#C2,1.205
C2-C3,1.461
C3-C4,1.524
C4-C5,1.513
C5=O6,1.216
C5-C7,1.482
C7=C8,1.335

angle,value (degrees)
C1-C2-C3,178.7
C2-C3-C4,111.4
C3-C4-C5,111.9
C4-C5-O6,121.3
C4-C5-C7,119.0
O6-C5-C7,119.7
C5-C7-C8,124.4

## C#CCCC(=O)/C=C/C

bond,length (Å)
C1#C2,1.205
C2-C3,1.461
C3-C4,1.524
C4-C5,1.515
C5=O6,1.217
C5-C7,1.477
C7=C8,1.337
C8-C9,1.492

angle,value (degrees)
C1-C2-C3,178.7
C2-C3-C4,111.4
C3-C4-C5,111.8
C4-C5-O6,121.0
C4-C5-C7,119.1
O6-C5-C7,119.9
C5-C7-C8,124.6
C7-C8-C9,124.3

## C#CCCC(=O)/C=C\C(=C)C

bond,length (Å)
C1#C2,1.205
C2-C3,1.461
C3-C4,1.523
C4-C5,1.514
C5=O6,1.215
C5-C7,1.483
C7=C8,1.346
C8-C9,1.464
C9=C10,1.344
C9-C11,1.500

angle,value (degrees)
C1-C2-C3,178.5
C2-C3-C4,111.5
C3-C4-C5,112.5
C4-C5-O6,121.4
C4-C5-C7,115.2
O6-C5-C7,123.4
C5-C7-C8,129.1
C7-C8-C9,131.4
C8-C9-C10,116.9
C8-C9-C11,122.3
C10-C9-C11,120.7

## C#CCCC(=O)/C=C/C(C)=O

bond,length (Å)
C1#C2,1.205
C2-C3,1.461
C3-C4,1.524
C4-C5,1.511
C5=O6,1.215
C5-C7,1.485
C7=C8,1.339
C8-C9,1.486
C9-C10,1.505
C9=O11,1.215

angle,value (degrees)
C1-C2-C3,178.6
C2-C3-C4,111.4
C3-C4-C5,111.7
C4-C5-O6,121.7
C4-C5-C7,119.2
O6-C5-C7,119.1
C5-C7-C8,124.6
C7-C8-C9,124.1
C8-C9-C10,119.1
C8-C9-O11,119.0
C10-C9-O11,121.9

## C#CCCC(=O)/C=C\C(C)=O

bond,length (Å)
C1#C2,1.206
C2-C3,1.461
C3-C4,1.525
C4-C5,1.509
C5=O6,1.211
C5-C7,1.502
C7=C8,1.337
C8-C9,1.486
C9-C10,1.502
C9=O11,1.216

angle,value (degrees)
C1-C2-C3,178.5
C2-C3-C4,111.6
C3-C4-C5,111.6
C4-C5-O6,122.9
C4-C5-C7,117.8
O6-C5-C7,119.0
C5-C7-C8,124.9
C7-C8-C9,121.7
C8-C9-C10,116.8
C8-C9-O11,120.9
C10-C9-O11,122.3

## C#CCCC(=O)/C=C/C(F)(F)F

bond,length (Å)
C1#C2,1.205
C2-C3,1.461
C3-C4,1.523
C4-C5,1.506
C5=O6,1.212
C5-C7,1.494
C7=C8,1.330
C8-C9,1.492
C9-F10,1.334
C9-F11,1.338
C9-F12,1.338

angle,value (degrees)
C1-C2-C3,178.5
C2-C3-C4,111.5
C3-C4-C5,112.6
C4-C5-O6,122.6
C4-C5-C7,115.9
O6-C5-C7,121.5
C5-C7-C8,120.3
C7-C8-C9,123.0
C8-C9-F10,112.8
C8-C9-F11,110.9
C8-C9-F12,110.8
F10-C9-F11,107.5
F10-C9-F12,107.5
F11-C9-F12,107.1